Calculated bonds broken and formed (gas phase, 298.15 K, bond dissociation enthalpies in kJ/mol, ±2 kJ/mol)

C#CCC(C=C)OC(=O)CO + methane, C -> C#CCC(C=C)OC(=O)CC + water, O; broken C-O in C#CCC(C=C)OC(=O)CO 380.4, C-H in methane, C 438.0; formed C-C in C#CCC(C=C)OC(=O)CC 363.4, O-H in water, O 496.4; ΔH 818.4 - 859.8 = -41.4 kJ/mol

CC(C)CC(=O)C=CO + methane, C -> CC(=O)C=CO + isobutane, CC(C)C; broken C-C in CC(C)CC(=O)C=CO 370.2, C-H in methane, C 438.0; formed C-C in CC(=O)C=CO 371.8, C-H in isobutane, CC(C)C 425.8; ΔH 808.2 - 797.6 = 10.6 kJ/mol